Vibrations, computed (isolated molecules, harmonic)

O=C1OC[C@@H](Cl)[C@@H]1c1ccc(F)cc1, C10H8ClFO2:

Vibrational wavenumbers, cm⁻¹: 30, 55, 66, 134, 161, 196, 230, 284, 352, 381, 400, 421, 437, 514, 558, 566, 624, 646, 702, 731, 815, 827, 834, 862, 868, 922, 956, 974, 975, 1036, 1072, 1091, 1116, 1122, 1164, 1182, 1205, 1219, 1241, 1272, 1300, 1311, 1325, 1336, 1375, 1398, 1453, 1528, 1557, 1645, 1663, 1861, 3043, 3071, 3104, 3155, 3187, 3189, 3218, 3219
Zero-point energy: 426 kJ/mol
Entropy at 298.15 K (vibrations below 60 cm^-1 counted as 60): 453.7 J/(mol K)
Rotational constants (GHz): 1.033, 0.384, 0.304

O=C1OC[C@@H](F)[C@H]1C1CC1, C7H9FO2:

Vibrational wavenumbers, cm⁻¹: 62, 76, 142, 182, 186, 287, 357, 395, 473, 546, 626, 726, 772, 788, 838, 860, 883, 897, 944, 996, 1002, 1014, 1055, 1078, 1097, 1135, 1144, 1170, 1200, 1216, 1235, 1254, 1271, 1291, 1335, 1378, 1408, 1446, 1478, 1510, 1522, 1861, 3027, 3064, 3115, 3144, 3148, 3155, 3195, 3234, 3250
Zero-point energy: 404 kJ/mol
Entropy at 298.15 K (vibrations below 60 cm^-1 counted as 60): 392.1 J/(mol K)
Rotational constants (GHz): 2.038, 1.173, 0.851

O=C1OC[C@@H](F)[C@H]1C1CCC1, C8H11FO2:

Vibrational wavenumbers, cm⁻¹: 61, 70, 116, 133, 182, 212, 300, 329, 407, 448, 538, 607, 671, 726, 779, 799, 822, 867, 897, 918, 937, 962, 972, 1002, 1007, 1062, 1096, 1111, 1143, 1176, 1205, 1206, 1233, 1257, 1260, 1263, 1271, 1283, 1291, 1305, 1336, 1378, 1405, 1418, 1484, 1492, 1509, 1519, 1856, 3019, 3045, 3060, 3064, 3072, 3088, 3114, 3117, 3130, 3144, 3148
Zero-point energy: 480 kJ/mol
Entropy at 298.15 K (vibrations below 60 cm^-1 counted as 60): 412.4 J/(mol K)
Rotational constants (GHz): 1.893, 0.856, 0.652